Conformers, calculated (gas phase, atoms numbered as in the SMILES, hydrogens last, ±0.1 kcal/mol)

**C/C=C\OCc1ccc(C)cc1**

conformer,shape,ΔE (kcal/mol)
1,C2-C3-O4-C5 -170°; C3-O4-C5-C6 68°; O4-C5-C6-C7 -138°,0.00
2,C2-C3-O4-C5 167°; C3-O4-C5-C6 -68°; O4-C5-C6-C7 -43°,0.00
3,C2-C3-O4-C5 -172°; C3-O4-C5-C6 -67°; O4-C5-C6-C7 137°,0.08
4,C2-C3-O4-C5 -167°; C3-O4-C5-C6 -175°; O4-C5-C6-C7 46°,0.75
5,C2-C3-O4-C5 6°; C3-O4-C5-C6 -86°; O4-C5-C6-C7 -9°,3.55

**C1CC[C@H]2CCC[C@H]2OC1**

conformer,shape,ΔE (kcal/mol)
1,differs in other angles,0.00
2,differs in other angles,1.51
3,differs in other angles,2.39
4,differs in other angles,5.28